## Calculated tautomers (isolated molecules, 298.15 K, machine-learned potential, ±0.014 eV)

tautomer A: tautomer B, ΔH (A to B) (eV), ΔG (A to B) (eV)
- CC(C=[N+]([O-])O)C1CC1: CC(C[N+](=O)[O-])C1CC1, -0.566, -0.550
- CC(N)C=C(N)O: CC(N)CC(N)=O, -0.997, -0.991
- CC(N)CC(=N)O: CC(N)CC(N)=O, -0.469, -0.494
- CC(N)C=[N+]([O-])O: CC(N)C[N+](=O)[O-], -0.519, -0.515
- CC(S)C=C(O)O: CC(S)CC(=O)O, -1.034, -1.044
- CC(S)C=C(N)O: CC(S)CC(N)=O, -0.975, -1.004
- CC(S)CC(=N)O: CC(S)CC(N)=O, -0.527, -0.545
- CCC(C)CN=C(C)O: CCC(C)CNC(C)=O, -0.577, -0.590
- C=C(O)NCC(C)CC: CCC(C)CNC(C)=O, -1.081, -1.120